## Bonds broken and formed, computed (gas phase, 298.15 K, bond dissociation enthalpies in kcal/mol, from a machine-learned potential, ±0.5 kcal/mol)

C=Cc1cnccc1C(C)C + [H][H] (hydrogen) → CCC (propane) + C=Cc1cccnc1 (3-vinylpyridine); broken C-C in C=Cc1cnccc1C(C)C 98.5, H-H in [H][H] (hydrogen) 104.1; formed C-H in CCC (propane) 98.4, C-H in C=Cc1cccnc1 (3-vinylpyridine) 111.6; ΔH 202.6 - 210.0 = -7.4 kcal/mol